Calculated isomers (gas phase, 298.15 K):

C15H16F2N4O2S (±4 kJ/mol):

isomer: enthalpy above the lowest of these (kJ/mol)
- CNc1cc2[nH]c(C(F)F)nc2c(SC)c1OC[C@@H](N)C#CC=O: 106.4
- O=Cc1cccc([C@@H](O)[C@@]2(Sc3nnn[nH]3)CC[C@@H](C(F)F)C2)c1: 0.0

C16H26N2O2S (±1.3 kJ/mol):

- O=C(NC1C[C@@H]2CCCC[C@H]2C1)[C@H]1OCN[C@H]2SCC[C@H]12: 11.9
- O=C(NC1C[C@@H]2CCCC[C@H]2C1)[C@@H]1OCN[C@H]2SCC[C@H]21: 4.3
- O=C(NC1C[C@@H]2CCCC[C@H]2C1)[C@@H]1OCN[C@@H]2SCC[C@@H]21: 0.1
- O=C(NC1C[C@@H]2CCCC[C@H]2C1)[C@H]1OCN[C@H]2SCC[C@@H]12: 0.0

C12H17ClN2O4 (±1.2 kJ/mol):

- COC(=O)[C@@]1(Cl)CC[C@@]2(C(N)=O)[C@@H](C[C@H]2C(N)=O)C1: 62.8
- COC(=O)[C@@]1(Cl)CC[C@@]2(C(N)=O)[C@@H](C[C@@H]2C(N)=O)C1: 50.7
- COC(=O)[C@@]1(Cl)CC[C@@]2(C(N)=O)[C@H](C[C@@H]2C(N)=O)C1: 19.7
- COC(=O)[C@@]1(Cl)CC[C@@]2(C(N)=O)[C@H](C[C@H]2C(N)=O)C1: 0.0

C10H13NO2 (±1 kJ/mol):

- C=C[C@@H]1C(=O)NC(=O)[C@@H]1C1CCC1: 6.9
- C=C[C@@H]1C(=O)NC(=O)[C@H]1C1CCC1: 0.0